## Geometry and vibrations of C/C(Br)=C/CO, C4H7BrO (calculated, isolated molecules, Å, at the energy minimum)

Harmonic vibrations (cm^-1): 37, 143, 199, 214, 296, 313, 396, 465, 498, 577, 836, 931, 1025, 1047, 1068, 1112, 1140, 1223, 1302, 1382, 1418, 1419, 1479, 1497, 1513, 1713, 3042, 3061, 3109, 3116, 3132, 3153, 3838
Zero-point energy: 65.3 kcal/mol
Entropy at 298.15 K (vibrations below 60 cm^-1 counted as 60): 365.9 J/(mol K)
Rotational constants (GHz): 3.336, 1.350, 1.015

13
C/C(Br)=C/CO
H -1.842 1.754 0.205
H 1.019 -1.599 1.608
C 1.644 -1.072 0.889
H 2.444 -0.559 1.422
H -0.979 -0.483 1.031
C -0.482 0.120 0.278
H 2.107 -1.797 0.220
C -1.355 1.064 -0.482
H -2.025 -0.214 -1.782
H -0.769 1.647 -1.191
C 0.821 -0.098 0.116
Br 1.835 0.865 -1.179
O -2.416 0.374 -1.134